# Calculated conformers (gas phase, atoms numbered as in the SMILES, hydrogens last, ±0.1 kcal/mol)

## COC(=O)[C@@H]1CO[C@H](C(F)(F)F)[C@H]1OC(C)C

| conformer | shape | energy above the lowest (kcal/mol) |
| --- | --- | --- |
| 1 | C1-O2-C3-O4 0°; O2-C3-C5-C6 -105°; O7-C8-C9-F10 -58°; C8-C13-O14-C15 -177°; C13-O14-C15-C16 -172° | 0.00 |
| 2 | C1-O2-C3-O4 1°; O2-C3-C5-C6 -120°; O7-C8-C9-F10 -59°; C8-C13-O14-C15 -119°; C13-O14-C15-C16 -73° | 0.32 |
| 3 | C1-O2-C3-O4 2°; O2-C3-C5-C6 164°; O7-C8-C9-F10 176°; C8-C13-O14-C15 -164°; C13-O14-C15-C16 80° | 0.51 |
| 4 | C1-O2-C3-O4 -1°; O2-C3-C5-C6 168°; O7-C8-C9-F10 -64°; C8-C13-O14-C15 -85°; C13-O14-C15-C16 -79° | 1.38 |

## COC(=O)[C@@H]1CO[C@@H](/C=C(/Cl)S(C)(=O)=O)N[C@@]1(Cl)C(N)=O

| conformer | shape | energy above the lowest (kcal/mol) |
| --- | --- | --- |
| 1 | C1-O2-C3-O4 2°; O2-C3-C5-C6 166°; O7-C8-C9-C10 -162°; C9-C10-S12-C13 110°; N16-C17-C19-N20 -88°; C3 on C5 equatorial; C9 on C8 equatorial; Cl18 on C17 axial; C19 on C17 equatorial; hydrogen bond N16-H···O14 2.28 Å | 0.00 |
| 2 | C1-O2-C3-O4 -4°; O2-C3-C5-C6 12°; O7-C8-C9-C10 -156°; C9-C10-S12-C13 112°; N16-C17-C19-N20 141°; C3 on C5 equatorial; C9 on C8 equatorial; Cl18 on C17 axial; C19 on C17 equatorial; hydrogen bond N20-H···O4 1.81 Å | 0.33 |
| 3 | C1-O2-C3-O4 1°; O2-C3-C5-C6 -33°; O7-C8-C9-C10 47°; C9-C10-S12-C13 -88°; N16-C17-C19-N20 -111°; C3 on C5 equatorial; C9 on C8 equatorial; Cl18 on C17 axial; C19 on C17 equatorial; hydrogen bond N16-H···O15 2.08 Å | 2.65 |
| 4 | C1-O2-C3-O4 -5°; O2-C3-C5-C6 34°; O7-C8-C9-C10 -162°; C9-C10-S12-C13 113°; N16-C17-C19-N20 29°; C3 on C5 equatorial; C9 on C8 equatorial; Cl18 on C17 axial; C19 on C17 equatorial; hydrogen bond N16-H···O14 2.22 Å | 3.62 |
| 5 | C1-O2-C3-O4 0°; O2-C3-C5-C6 -16°; O7-C8-C9-C10 149°; C9-C10-S12-C13 58°; N16-C17-C19-N20 -113°; C3 on C5 equatorial; C9 on C8 equatorial; Cl18 on C17 axial; C19 on C17 equatorial; hydrogen bond N16-H···O14 2.23 Å | 5.41 |

## COC(=O)[C@@H]1CO[C@@H](/C=C(\Cl)S(C)(=O)=O)N[C@@]1(Cl)C(N)=O

| conformer | shape | energy above the lowest (kcal/mol) |
| --- | --- | --- |
| 1 | C1-O2-C3-O4 1°; O2-C3-C5-C6 176°; O7-C8-C9-C10 -156°; C9-C10-S12-C13 117°; N16-C17-C19-N20 -115°; C3 on C5 equatorial; C9 on C8 equatorial; Cl18 on C17 axial; C19 on C17 equatorial | 0.00 |
| 2 | C1-O2-C3-O4 2°; O2-C3-C5-C6 177°; O7-C8-C9-C10 -138°; C9-C10-S12-C13 -114°; N16-C17-C19-N20 -113°; C3 on C5 equatorial; C9 on C8 equatorial; Cl18 on C17 axial; C19 on C17 equatorial | 0.14 |
| 3 | C1-O2-C3-O4 0°; O2-C3-C5-C6 -12°; O7-C8-C9-C10 -81°; C9-C10-S12-C13 -116°; N16-C17-C19-N20 -119°; C3 on C5 equatorial; C9 on C8 equatorial; Cl18 on C17 axial; C19 on C17 equatorial | 0.73 |
| 4 | C1-O2-C3-O4 -4°; O2-C3-C5-C6 11°; O7-C8-C9-C10 4°; C9-C10-S12-C13 118°; N16-C17-C19-N20 143°; C3 on C5 equatorial; C9 on C8 equatorial; Cl18 on C17 axial; C19 on C17 equatorial; hydrogen bond N20-H···O4 1.81 Å | 2.62 |

## COC(=O)[C@@H]1CO[C@@H](/C=C(\Cl)S(C)(=O)=O)N[C@]1(Cl)C(N)=O

| conformer | shape | energy above the lowest (kcal/mol) |
| --- | --- | --- |
| 1 | C1-O2-C3-O4 1°; O2-C3-C5-C6 -77°; O7-C8-C9-C10 -158°; C9-C10-S12-C13 112°; N16-C17-C19-N20 30°; C3 on C5 axial; C9 on C8 axial; Cl18 on C17 axial; C19 on C17 equatorial; hydrogen bond N16-H···O4 2.23 Å | 0.00 |
| 2 | C1-O2-C3-O4 1°; O2-C3-C5-C6 -79°; O7-C8-C9-C10 -27°; C9-C10-S12-C13 -115°; N16-C17-C19-N20 30°; C3 on C5 axial; C9 on C8 axial; Cl18 on C17 axial; C19 on C17 equatorial; hydrogen bond N16-H···O4 2.22 Å | 1.12 |
| 3 | C1-O2-C3-O4 8°; O2-C3-C5-C6 178°; O7-C8-C9-C10 -157°; C9-C10-S12-C13 119°; N16-C17-C19-N20 29°; C3 on C5 equatorial; C9 on C8 equatorial; Cl18 on C17 equatorial; C19 on C17 axial | 1.64 |
| 4 | C1-O2-C3-O4 -4°; O2-C3-C5-C6 105°; O7-C8-C9-C10 -158°; C9-C10-S12-C13 111°; N16-C17-C19-N20 29°; C3 on C5 axial; C9 on C8 axial; Cl18 on C17 axial; C19 on C17 equatorial | 2.16 |
| 5 | C1-O2-C3-O4 0°; O2-C3-C5-C6 -51°; O7-C8-C9-C10 -152°; C9-C10-S12-C13 118°; N16-C17-C19-N20 97°; C3 on C5 equatorial; C9 on C8 equatorial; Cl18 on C17 equatorial; C19 on C17 axial | 2.60 |

## COC(=O)[C@@H]1CO[C@H](CN)C[C@@H](C(F)(F)F)C1

| conformer | shape | energy above the lowest (kcal/mol) |
| --- | --- | --- |
| 1 | C1-O2-C3-O4 -2°; O2-C3-C5-C6 -56°; O7-C8-C9-N10 59°; C8-C9-N10-H27 -59°; C11-C12-C13-F14 59° | 0.00 |
| 2 | C1-O2-C3-O4 1°; O2-C3-C5-C6 120°; O7-C8-C9-N10 170°; C8-C9-N10-H27 66°; C11-C12-C13-F14 60° | 2.26 |
| 3 | C1-O2-C3-O4 -3°; O2-C3-C5-C6 -52°; O7-C8-C9-N10 -74°; C8-C9-N10-H27 -82°; C11-C12-C13-F14 -60° | 2.43 |
| 4 | C1-O2-C3-O4 0°; O2-C3-C5-C6 -71°; O7-C8-C9-N10 62°; C8-C9-N10-H27 179°; C11-C12-C13-F14 -62° | 2.93 |
| 5 | C1-O2-C3-O4 2°; O2-C3-C5-C6 129°; O7-C8-C9-N10 -73°; C8-C9-N10-H27 -82°; C11-C12-C13-F14 -179° | 3.02 |

## COC(=O)[C@@H]1CO[C@H](CN)C[C@H](C(F)(F)F)C1

| conformer | shape | energy above the lowest (kcal/mol) |
| --- | --- | --- |
| 1 | C1-O2-C3-O4 1°; O2-C3-C5-C6 -152°; O7-C8-C9-N10 60°; C8-C9-N10-H27 -174°; C11-C12-C13-F14 -60° | 0.00 |
| 2 | C1-O2-C3-O4 -1°; O2-C3-C5-C6 -86°; O7-C8-C9-N10 61°; C8-C9-N10-H27 -174°; C11-C12-C13-F14 -61° | 0.17 |
| 3 | C1-O2-C3-O4 0°; O2-C3-C5-C6 -63°; O7-C8-C9-N10 -61°; C8-C9-N10-H27 63°; C11-C12-C13-F14 -66° | 0.82 |
| 4 | C1-O2-C3-O4 0°; O2-C3-C5-C6 51°; O7-C8-C9-N10 57°; C8-C9-N10-H27 67°; C11-C12-C13-F14 59° | 0.84 |
| 5 | C1-O2-C3-O4 1°; O2-C3-C5-C6 -154°; O7-C8-C9-N10 172°; C8-C9-N10-H27 -73°; C11-C12-C13-F14 179° | 1.16 |